## Vibrations of O=c1ccoc(OC(F)(F)F)c1, C6H3F3O3, computed (isolated molecules, harmonic)

Frequencies (harmonic, cm-1): 32, 70, 132, 155, 197, 314, 347, 402, 440, 483, 504, 534, 618, 655, 666, 716, 722, 778, 823, 862, 906, 960, 964, 985, 1074, 1231, 1244, 1244, 1256, 1292, 1315, 1427, 1442, 1637, 1698, 1734, 3231, 3254, 3258
Zero-point energy: 56.6 kcal/mol
Entropy at 298.15 K (vibrations below 60 cm^-1 counted as 60): 409.0 J/(mol K)
Rotational constants (GHz): 1.992, 0.595, 0.497